**Isomers (computed, isolated molecules, 298.15 K)**

C13H16N4O4 (±0.3 kcal/mol):

isomer                                                    enthalpy above the lowest of these (kcal/mol)
CC(=O)[C@@H]1CC[C@@H]2C[C@@H](NC(=O)c3nnoc3C=O)N[C@@H]21  0.0
CC(=O)[C@@H]1CC[C@H]2C[C@@H](NC(=O)c3nnoc3C=O)N[C@H]21    1.2
CC(=O)[C@@H]1CC[C@@H]2C[C@H](NC(=O)c3nnoc3C=O)N[C@H]21    10.9
CC(=O)[C@@H]1CC[C@H]2C[C@@H](NC(=O)c3nnoc3C=O)N[C@@H]21   10.9

C5H11N3 (±0.18 kcal/mol):

isomer                  enthalpy above the lowest of these (kcal/mol)
C1C[C@@H]2NCN[C@@H]2N1  0.0
C1C[C@@H]2NCN[C@H]2N1   17.8

C7H11NO2 (±0.5 kcal/mol):

isomer                         enthalpy above the lowest of these (kcal/mol)
COC(=O)CC[C@@H](C)C#N          0.0
CC(=O)[C@@H]1CCN(C=O)C1        1.6
CC(C)(C)c1nc(O)co1             6.4
C1C[C@@H]2CCO[C@@]23N[C@H]3O1  39.8
C#C[C@@H]1CN(OC)CCO1           100.7